## Vibrations (calculated, isolated molecules, harmonic)

### Cc1ccc(/C=C/C=C\C=C\CN)cc1, C14H17N

Frequencies (harmonic, cm-1): 16, 22, 38, 44, 72, 109, 138, 153, 196, 218, 225, 264, 306, 320, 346, 359, 411, 428, 456, 530, 554, 618, 645, 658, 717, 747, 782, 810, 830, 844, 862, 872, 880, 924, 949, 953, 964, 982, 993, 1007, 1013, 1037, 1054, 1064, 1132, 1143, 1178, 1181, 1202, 1231, 1242, 1251, 1283, 1296, 1319, 1332, 1344, 1353, 1388, 1390, 1418, 1437, 1457, 1484, 1494, 1502, 1552, 1610, 1629, 1660, 1666, 1674, 1696, 3029, 3038, 3060, 3103, 3127, 3131, 3138, 3147, 3165, 3167, 3168, 3169, 3181, 3184, 3193, 3502, 3588
Zero-point energy: 718.0 kJ/mol
Entropy at 298.15 K (vibrations below 60 cm^-1 counted as 60): 531.2 J/(mol K)
Rotational constants (GHz): 1.254, 0.188, 0.164

### Cc1ccc(/C=C/C=C\C=C/[S@@](C)=O)cc1, C14H16OS

Frequencies (harmonic, cm-1): 13, 18, 24, 32, 41, 79, 109, 140, 157, 177, 214, 228, 276, 307, 319, 324, 358, 394, 399, 412, 484, 518, 535, 557, 650, 681, 693, 716, 739, 770, 792, 809, 832, 845, 869, 882, 952, 956, 966, 968, 983, 987, 1008, 1015, 1021, 1037, 1064, 1105, 1133, 1145, 1202, 1212, 1237, 1245, 1270, 1295, 1325, 1330, 1336, 1352, 1370, 1418, 1438, 1453, 1457, 1471, 1496, 1501, 1551, 1595, 1616, 1654, 1661, 1672, 3039, 3040, 3106, 3129, 3139, 3149, 3153, 3154, 3157, 3168, 3171, 3174, 3182, 3185, 3188, 3195
Zero-point energy: 683.2 kJ/mol
Entropy at 298.15 K (vibrations below 60 cm^-1 counted as 60): 560.0 J/(mol K)
Rotational constants (GHz): 1.835, 0.113, 0.109